## Conformers, calculated (gas phase, atoms numbered as in the SMILES, hydrogens last, ±0.4 kJ/mol)

### CC(=O)/C=C(\S)Oc1nnsn1

| conformer | shape | energy above the lowest (kJ/mol) |
| --- | --- | --- |
| 1 | C1-C2-C4-C5 180°; C4-C5-S6-H17 3°; C4-C5-O7-C8 -105°; C5-O7-C8-N9 -170° | 0.0 |
| 2 | C1-C2-C4-C5 -179°; C4-C5-S6-H17 0°; C4-C5-O7-C8 -42°; C5-O7-C8-N9 170° | 2.2 |
| 3 | C1-C2-C4-C5 -178°; C4-C5-S6-H17 0°; C4-C5-O7-C8 -72°; C5-O7-C8-N9 -15° | 4.0 |
| 4 | C1-C2-C4-C5 0°; C4-C5-S6-H17 155°; C4-C5-O7-C8 102°; C5-O7-C8-N9 169° | 22.7 |

### CC(=O)/C=C/N(NC1CCCC1)[Si](C)(C)C

| conformer | shape | energy above the lowest (kJ/mol) |
| --- | --- | --- |
| 1 | C1-C2-C4-C5 180°; C4-C5-N6-N7 2°; C5-N6-N7-C8 -76°; N6-N7-C8-C9 160°; C5-N6-Si13-C14 -97° | 0.0 |
| 2 | C1-C2-C4-C5 0°; C4-C5-N6-N7 1°; C5-N6-N7-C8 -75°; N6-N7-C8-C9 169°; C5-N6-Si13-C14 -93° | 0.8 |
| 3 | C1-C2-C4-C5 1°; C4-C5-N6-N7 0°; C5-N6-N7-C8 -115°; N6-N7-C8-C9 72°; C5-N6-Si13-C14 -151° | 9.2 |
| 4 | C1-C2-C4-C5 0°; C4-C5-N6-N7 1°; C5-N6-N7-C8 112°; N6-N7-C8-C9 -67°; C5-N6-Si13-C14 33° | 13.9 |
| 5 | C1-C2-C4-C5 -1°; C4-C5-N6-N7 -167°; C5-N6-N7-C8 101°; N6-N7-C8-C9 -72°; C5-N6-Si13-C14 -72° | 16.0 |